## Computed reaction enthalpies from bond strengths (gas phase, 298.15 K, bond dissociation enthalpies in kJ/mol, ±3 kJ/mol)

C=Cc1cccc(C(=O)CCc2ccccc2)c1 + bromine (BrBr) -> C=CBr + O=C(CCc1ccccc1)c1cccc(Br)c1; broken C-C in C=Cc1cccc(C(=O)CCc2ccccc2)c1 487.4, Br-Br in bromine (BrBr) 192.5; formed C-Br in C=CBr 333.9, C-Br in O=C(CCc1ccccc1)c1cccc(Br)c1 343.4; ΔH 679.9 - 677.3 = 2.6 kJ/mol